**Calculated proton affinities (gas phase, 298.15 K, ±0.019 eV)**

O=CC(=O)CCO

| ion formed | atom | proton affinity (eV) |
| --- | --- | --- |
| O=CC(=[OH+])CCO | O | 8.371 |
| O=CC(=O)CC[OH2+] | O | 8.360 |

C=Cc1nnn[nH]1

| ion formed | atom | proton affinity (eV) |
| --- | --- | --- |
| C=Cc1[nH]nn[nH+]1 | N | 9.034 |
| C=Cc1n[nH+]n[nH]1 | N | 8.976 |
| C=Cc1nn[nH+][nH]1 | N | 8.366 |

C=CCCPC#N

| ion formed | atom | proton affinity (eV) |
| --- | --- | --- |
| C=CCCPC#[NH+] | N | 8.380 |
| C=CCC[PH2+]C#N | P | 8.319 |

NCOCC(N)=O

| ion formed | atom | proton affinity (eV) |
| --- | --- | --- |
| NC(=O)COC[NH3+] | N | 9.821 |